Computed enthalpies of isomers (gas phase, 298.15 K)

**C9H6N4O4 (±1.1 kJ/mol)**

| isomer | relative enthalpy (kJ/mol) |
| --- | --- |
| O=C(O)c1cc(O)ccc1/N=N\c1ncno1 | 53 |
| O=C(O)c1cc(O)ccc1/N=N/c1ncno1 | 0 |

**C10H11NO5S (±3 kJ/mol)**

| isomer | relative enthalpy (kJ/mol) |
| --- | --- |
| CS(=O)(=O)C/C(O)=C/c1ccc([N+](=O)[O-])cc1 | 346 |
| COC(=O)CNS(=O)(=O)c1cccc(C=O)c1 | 83 |
| COC(=O)NS(=O)(=O)c1ccccc1C(C)=O | 46 |
| CS(=O)(=O)c1cccc(C(=O)OCC(N)=O)c1 | 0 |

**C19H35N3OSi (±4 kJ/mol)**

| isomer | relative enthalpy (kJ/mol) |
| --- | --- |
| CC(C)[C@@]12CCOC[C@@H]1CCC[C@H](Cc1nn[nH]c1[Si](C)(C)C)C2 | 3 |
| CC(C)(C)C[Si](C)(C)[C@@H]1OCC[C@]2(NCc3cc[nH]n3)CCC[C@H]12 | 0 |

**C4H7FSi (±1.2 kJ/mol)**

| isomer | relative enthalpy (kJ/mol) |
| --- | --- |
| FC=C=CC[SiH3] | 78 |
| C#CC[SiH2]CF | 58 |
| F[C@@H]1C=C([SiH3])C1 | 41 |
| F/C=C\C=C\[SiH3] | 0 |